Geometry and vibrations of O=C1C[C@@H](F)CN1[N+](=O)[O-], C4H5FN2O3 (calculated, isolated molecules, Å, at the energy minimum)

15
C4H5FN2O3
H 1.693 0.188 0.720
O -0.278 2.474 -1.781
N 0.551 1.745 -1.294
C -1.084 -0.645 0.953
F -0.123 -2.287 -0.441
O -2.103 1.288 -0.133
H -1.969 -1.269 0.871
H -1.018 -0.264 1.973
C 0.183 -1.370 0.553
H 0.665 -1.912 1.362
C 1.078 -0.293 -0.041
H 1.717 -0.691 -0.823
N 0.096 0.632 -0.588
O 1.766 1.850 -1.354
C -1.175 0.553 0.024

Vibrational wavenumbers, cm⁻¹: 56, 82, 99, 188, 232, 349, 375, 451, 484, 555, 600, 689, 778, 781, 838, 877, 908, 984, 1028, 1060, 1107, 1185, 1204, 1257, 1260, 1304, 1318, 1356, 1380, 1404, 1450, 1514, 1640, 1847, 3069, 3077, 3126, 3154, 3156
Zero-point energy: 2.865 eV
Entropy at 298.15 K (vibrations below 60 cm^-1 counted as 60): 388.0 J/(mol K)
Rotational constants (GHz): 2.234, 1.141, 0.849